# Conformers, computed (isolated molecules, atoms numbered as in the SMILES, hydrogens last, from a machine-learned potential, ±0.1 kcal/mol)

## OB(O)NNCCOc1ccncn1

conformer	shape	ΔE (kcal/mol)
1	H15-O1-B2-O3 178°; O1-B2-O3-H16 -1°; O1-B2-N4-N5 1°; B2-N4-N5-C6 -119°; N4-N5-C6-C7 -54°	0.00
2	H15-O1-B2-O3 0°; O1-B2-O3-H16 -178°; O1-B2-N4-N5 179°; B2-N4-N5-C6 119°; N4-N5-C6-C7 53°	0.01
3	H15-O1-B2-O3 179°; O1-B2-O3-H16 -1°; O1-B2-N4-N5 -1°; B2-N4-N5-C6 -119°; N4-N5-C6-C7 78°	0.64
4	H15-O1-B2-O3 -1°; O1-B2-O3-H16 179°; O1-B2-N4-N5 -180°; B2-N4-N5-C6 -118°; N4-N5-C6-C7 -62°	1.80
5	H15-O1-B2-O3 2°; O1-B2-O3-H16 1°; O1-B2-N4-N5 -2°; B2-N4-N5-C6 79°; N4-N5-C6-C7 179°	6.82

## c1cc(N[C@@H](Oc2cncnc2)[C@@H]2CCCN2)c2nccnc2c1

conformer	shape	ΔE (kcal/mol)
1	C2-C3-N4-C5 7°; C3-N4-C5-O6 65°; N4-C5-O6-C7 59°; C5-O6-C7-C8 105°; N4-C5-C13-C14 73°	0.00
2	C2-C3-N4-C5 32°; C3-N4-C5-O6 124°; N4-C5-O6-C7 -71°; C5-O6-C7-C8 -3°; N4-C5-C13-C14 176°	0.96
3	C2-C3-N4-C5 -149°; C3-N4-C5-O6 52°; N4-C5-O6-C7 -146°; C5-O6-C7-C8 -17°; N4-C5-C13-C14 69°; hydrogen bond N4-H···N17 2.18 Å	2.60
4	C2-C3-N4-C5 -21°; C3-N4-C5-O6 155°; N4-C5-O6-C7 -74°; C5-O6-C7-C8 -172°; N4-C5-C13-C14 -64°	2.88

## c1cc(N[C@@H](Oc2cncnc2)[C@H]2CCCN2)c2nccnc2c1

conformer	shape	ΔE (kcal/mol)
1	C2-C3-N4-C5 19°; C3-N4-C5-O6 62°; N4-C5-O6-C7 11°; C5-O6-C7-C8 52°; N4-C5-C13-C14 -177°	0.00
2	C2-C3-N4-C5 36°; C3-N4-C5-O6 127°; N4-C5-O6-C7 -68°; C5-O6-C7-C8 174°; N4-C5-C13-C14 -56°	0.50
3	C2-C3-N4-C5 -18°; C3-N4-C5-O6 76°; N4-C5-O6-C7 68°; C5-O6-C7-C8 -29°; N4-C5-C13-C14 65°	2.35
4	C2-C3-N4-C5 42°; C3-N4-C5-O6 68°; N4-C5-O6-C7 -136°; C5-O6-C7-C8 46°; N4-C5-C13-C14 177°	3.69

## O=C(c1nncs1)[C@@H](F)C(F)(F)F

conformer	shape	ΔE (kcal/mol)
1	O1-C2-C3-N4 170°; O1-C2-C8-F9 -27°; C2-C8-C10-F11 179°	0.00
2	O1-C2-C3-N4 175°; O1-C2-C8-F9 145°; C2-C8-C10-F11 58°	2.63
3	O1-C2-C3-N4 4°; O1-C2-C8-F9 153°; C2-C8-C10-F11 -62°	4.69
4	O1-C2-C3-N4 -21°; O1-C2-C8-F9 -21°; C2-C8-C10-F11 -58°	6.78

## O=C/C=C/CC=O

conformer	shape	ΔE (kcal/mol)
1	O1-C2-C3-C4 180°; C3-C4-C5-C6 -130°; C4-C5-C6-O7 -3°	0.00
2	O1-C2-C3-C4 -180°; C3-C4-C5-C6 109°; C4-C5-C6-O7 113°	0.69
3	O1-C2-C3-C4 180°; C3-C4-C5-C6 18°; C4-C5-C6-O7 -122°	1.38
4	O1-C2-C3-C4 180°; C3-C4-C5-C6 0°; C4-C5-C6-O7 1°	1.88
5	O1-C2-C3-C4 -2°; C3-C4-C5-C6 119°; C4-C5-C6-O7 -130°	2.52

## O=C/C=C\CC=O

conformer	shape	ΔE (kcal/mol)
1	O1-C2-C3-C4 -1°; C3-C4-C5-C6 -179°; C4-C5-C6-O7 -2°	0.00
2	O1-C2-C3-C4 -17°; C3-C4-C5-C6 85°; C4-C5-C6-O7 119°	0.73
3	O1-C2-C3-C4 179°; C3-C4-C5-C6 141°; C4-C5-C6-O7 2°	0.96
4	O1-C2-C3-C4 -5°; C3-C4-C5-C6 75°; C4-C5-C6-O7 10°	1.10
5	O1-C2-C3-C4 180°; C3-C4-C5-C6 -104°; C4-C5-C6-O7 -114°	1.52